Computed conformers of O=C[C@@H]1COC(=O)[C@@H]1Cl (isolated molecules, atoms numbered as in the SMILES, hydrogens last, ±0.4 kJ/mol):

{"conformer": "1", "shape": "O1-C2-C3-C4 -16°", "delta_e_kj_per_mol": 0.00}
{"conformer": "2", "shape": "O1-C2-C3-C4 -125°", "delta_e_kj_per_mol": 5.00}
{"conformer": "3", "shape": "O1-C2-C3-C4 -4°", "delta_e_kj_per_mol": 6.00}
{"conformer": "4", "shape": "O1-C2-C3-C4 -113°", "delta_e_kj_per_mol": 7.82}